# Geometry and vibrations (calculated, isolated molecules, Å, at the energy minimum)

## CS(=O)(=O)[C@](N)(O)CCC(=O)O, C5H11NO5S

Frequencies (harmonic, cm-1): 37, 43, 68, 132, 147, 188, 220, 236, 253, 260, 302, 318, 353, 364, 454, 472, 485, 514, 519, 550, 559, 628, 660, 720, 752, 792, 828, 941, 956, 964, 972, 976, 1080, 1084, 1157, 1172, 1194, 1234, 1278, 1321, 1338, 1348, 1356, 1407, 1430, 1438, 1455, 1467, 1471, 1483, 1666, 1804, 3064, 3067, 3068, 3110, 3127, 3169, 3195, 3517, 3625, 3718, 3770
Zero-point energy: 474.2 kJ/mol
Entropy at 298.15 K (vibrations below 60 cm^-1 counted as 60): 474.5 J/(mol K)
Rotational constants (GHz): 1.866, 0.438, 0.428

23
CS(=O)(=O)[C@](N)(O)CCC(=O)O
C -0.198 -2.273 2.347
H -2.075 -0.878 -0.015
O -1.110 -2.770 -0.043
N 0.417 0.446 1.280
H 0.946 4.218 -1.861
O 1.552 2.466 -0.563
H -0.235 0.791 1.968
C 0.680 2.432 -1.396
C 0.278 -0.070 -1.132
S 0.002 -2.108 0.602
H 1.364 -0.140 -1.113
C -0.183 1.251 -1.736
O 0.367 3.500 -2.148
H -0.087 -0.882 -1.761
H -1.169 -1.874 2.629
H 0.613 -1.752 2.843
O 1.342 -2.471 0.250
H -1.201 1.487 -1.421
C -0.256 -0.307 0.281
O -1.646 -0.106 0.381
H 0.965 1.200 0.890
H -0.211 1.182 -2.823
H -0.156 -3.342 2.538

## CS(=O)(=O)[C@](N)(O)CCN, C4H12N2O3S

Frequencies (harmonic, cm-1): 55, 61, 162, 176, 184, 235, 263, 263, 292, 298, 324, 344, 395, 416, 460, 510, 520, 554, 717, 770, 793, 857, 866, 920, 925, 969, 976, 984, 1030, 1070, 1099, 1125, 1177, 1239, 1297, 1330, 1341, 1348, 1366, 1401, 1426, 1457, 1465, 1478, 1498, 1517, 1652, 1656, 3027, 3050, 3068, 3110, 3119, 3169, 3193, 3435, 3489, 3508, 3578, 3595
Zero-point energy: 482.1 kJ/mol
Entropy at 298.15 K (vibrations below 60 cm^-1 counted as 60): 436.9 J/(mol K)
Rotational constants (GHz): 2.065, 0.779, 0.766

22
CS(=O)(=O)[C@](N)(O)CCN
H 1.266 0.632 1.081
H 0.400 -2.625 -0.543
H -0.980 1.743 -1.531
O -1.034 -0.997 -2.337
C 0.158 0.444 -0.461
C -1.085 0.851 1.698
O 1.414 0.418 0.137
H -1.173 1.890 1.386
O 1.226 -0.092 -2.826
C -0.963 -0.027 0.460
H 0.157 1.471 3.218
H -0.773 -1.061 0.758
H 0.632 2.045 -1.574
N -0.133 1.755 -0.974
H 2.019 -1.916 -0.864
H -1.994 0.583 2.243
C 1.051 -2.170 -1.282
S 0.305 -0.694 -1.903
H 0.127 -0.142 3.030
H 1.154 -2.823 -2.146
N 0.126 0.735 2.526
H -1.900 -0.021 -0.096

## CS(=O)(=O)[C@](N)(O)Cc1ccc(C#N)cc1, C10H12N2O3S

Frequencies (harmonic, cm-1): 35, 54, 70, 100, 120, 150, 176, 181, 201, 216, 262, 279, 300, 311, 345, 358, 381, 394, 411, 434, 479, 510, 528, 548, 548, 599, 640, 656, 723, 759, 782, 837, 858, 862, 879, 900, 970, 977, 980, 993, 1009, 1043, 1056, 1128, 1160, 1171, 1201, 1221, 1238, 1252, 1292, 1323, 1343, 1348, 1355, 1375, 1403, 1446, 1452, 1464, 1477, 1549, 1611, 1660, 1667, 2281, 3051, 3068, 3115, 3171, 3197, 3198, 3201, 3212, 3215, 3482, 3598, 3802
Zero-point energy: 566.1 kJ/mol
Entropy at 298.15 K (vibrations below 60 cm^-1 counted as 60): 523.8 J/(mol K)
Rotational constants (GHz): 1.070, 0.280, 0.262

28
CS(=O)(=O)[C@](N)(O)Cc1ccc(C#N)cc1
H -0.024 -2.285 -0.848
H -0.309 1.314 -1.071
H 3.027 -0.195 2.218
N -5.283 -0.567 -1.932
H 1.127 -1.828 1.440
C -2.012 -1.558 -1.153
C -0.789 -1.606 -0.501
H 0.731 -0.300 2.241
C -0.529 -0.772 0.588
C -4.263 -0.616 -1.385
C -2.998 -0.673 -0.711
H 3.822 0.469 0.939
H 2.945 -1.163 -0.767
O 2.101 -0.701 -0.787
C 0.809 -0.797 1.275
S 1.648 1.662 0.208
H -2.211 -2.200 -1.999
O 0.915 2.162 1.339
C 0.650 1.792 -1.243
H 0.526 2.862 -1.396
H -3.523 0.833 0.727
H 1.184 1.338 -2.070
O 2.937 2.219 -0.104
H -1.325 0.759 1.861
N 3.175 -0.261 1.221
C 1.950 -0.144 0.494
C -2.755 0.154 0.387
C -1.526 0.100 1.028